Electron affinities of radicals (computed, isolated molecules, 298.15 K, from a machine-learned potential, ±0.02 eV):

radical	anion	electron affinity (eV)
[NH]CC=Cc1cccc(Cl)c1	[NH-]CC=Cc1cccc(Cl)c1	1.320